Computed geometry (gas phase, Å, at the energy minimum):

C(=N/c1ccccc1)/N1CCC[C@@H]2OC[C@@H]21, C13H16N2O

32
C(=N/c1ccccc1)/N1CCC[C@@H]2OC[C@@H]21 C13H16N2O
H -2.72 1.05 -2.02
H 1.65 1.09 -0.81
C -2.75 0.08 -0.11
C 2.42 -1.78 -0.48
H -2.30 3.33 -1.12
H 0.64 0.03 -1.85
H 2.42 -0.99 3.30
N 0.05 -2.28 -0.40
C 3.61 -1.12 1.52
H 4.51 -1.37 -0.41
C -2.22 2.46 -0.47
C 1.23 -1.56 1.61
C 0.64 0.84 -1.12
H -2.60 2.75 0.52
C 2.42 -1.20 2.24
C 3.60 -1.41 0.16
C -0.76 2.11 -0.33
H 2.41 -2.03 -1.53
H -0.24 2.85 0.30
H 0.31 -1.64 2.17
O -0.08 2.00 -1.60
H 0.13 0.59 1.05
H 4.53 -0.84 2.01
N -1.35 -0.32 -0.16
H -4.08 1.51 -1.00
C -0.33 0.68 0.07
C -1.05 -1.62 -0.45
C 1.21 -1.83 0.24
C -3.01 1.28 -1.00
H -3.34 -0.78 -0.43
H -1.91 -2.16 -0.82
H -3.04 0.31 0.92

Rotational constants (GHz): 1.122, 0.367, 0.331

C(=N\c1ccccc1)/N1CCC[C@@H]2OC[C@@H]21, C13H16N2O

32
C(=N\c1ccccc1)/N1CCC[C@@H]2OC[C@@H]21 C13H16N2O
H -0.33 -1.63 0.15
C -1.58 -0.51 -1.77
H 0.42 3.17 0.15
H -2.68 -1.21 -0.06
H 2.54 -0.93 3.59
C -1.59 -0.39 -3.16
C 1.41 1.22 0.43
H -2.60 -0.84 -4.98
N 0.92 -0.11 0.74
H 1.07 -1.86 1.81
H -4.50 -2.20 -1.39
H -0.77 0.14 -3.63
C 2.02 -0.25 2.91
C 1.68 -0.98 1.62
C -0.02 -0.61 -0.08
H 1.10 0.07 3.39
H 1.81 1.26 -0.58
H -4.47 -2.02 -3.86
N -0.51 0.07 -1.05
C -3.67 -1.60 -3.28
C 2.90 0.95 2.60
H 3.01 2.53 1.13
H -0.61 1.98 1.00
C 0.41 2.31 0.82
O 1.14 2.59 2.04
H 3.09 1.55 3.49
H 2.61 -1.31 1.13
C -3.68 -1.71 -1.89
C 2.27 1.84 1.55
H 3.86 0.60 2.22
C -2.62 -0.94 -3.91
C -2.65 -1.16 -1.14

Rotational constants (GHz): 1.533, 0.240, 0.227

CN1[C@@H]2SCC[C@@H]2N[C@H]1C(C)(C)C, C10H20N2S

33
CN1[C@@H]2SCC[C@@H]2N[C@H]1C(C)(C)C C10H20N2S
H -1.52 2.16 -0.95
H -0.67 -2.09 -1.37
C 0.25 -1.64 -1.75
H 3.15 -0.31 -0.47
H -1.64 0.86 2.95
H 0.90 3.03 -1.03
H 1.23 0.14 1.06
C 1.25 2.17 -0.46
H 1.44 2.50 0.57
S -1.21 2.65 1.39
C -2.26 1.47 2.29
C -1.08 1.59 -0.13
H -3.33 -0.31 1.64
C 1.49 -2.39 0.30
H 2.31 0.05 -1.98
C 1.18 -1.21 -0.62
C 2.49 -0.72 -1.23
H 0.60 -2.82 0.75
H 2.16 -2.09 1.11
C 0.53 -0.09 0.24
H 0.74 -2.39 -2.37
H -0.02 -0.79 -2.37
H -2.24 -0.14 -0.71
H -0.93 -1.48 0.68
H -3.72 1.17 0.74
N -0.76 -0.49 0.80
H 3.00 -1.55 -1.71
N 0.23 1.13 -0.51
H 1.98 -3.18 -0.27
C -2.91 0.61 1.22
H 2.18 1.83 -0.89
H -2.98 2.03 2.88
C -1.83 0.31 0.20

Rotational constants (GHz): 1.310, 0.517, 0.438

CN1[C@@H]2SCC[C@H]2N[C@@H]1C(C)(C)C, C10H20N2S

33
CN1[C@@H]2SCC[C@H]2N[C@@H]1C(C)(C)C C10H20N2S
S -0.56 -1.26 2.99
H 0.60 1.80 3.05
C 0.39 -0.49 1.65
C -0.20 0.04 -1.84
H 1.33 -2.86 0.95
C -0.98 0.42 3.67
H -2.06 0.49 3.72
H 1.40 -0.27 2.04
H 1.24 1.74 0.54
H 1.56 -2.48 -0.76
N 0.46 -1.07 0.34
H -1.04 2.39 2.72
H -1.91 1.10 -1.04
H -2.27 0.08 -2.43
C -0.34 0.80 1.39
H -1.35 0.54 1.08
H 1.72 0.15 -0.88
C 0.66 0.11 -0.57
H 1.27 1.14 -3.01
C 0.21 1.21 -2.75
H 0.04 2.16 -2.25
H -0.48 -1.28 -3.52
H 2.51 -1.62 0.47
H 1.12 -1.40 -2.81
H -0.27 -2.12 -1.98
C -1.68 0.15 -1.51
C 1.53 -2.06 0.24
H -0.37 1.18 -3.67
H -1.99 -0.67 -0.85
C 0.06 -1.27 -2.57
H -0.58 0.51 4.67
C -0.40 1.50 2.72
N 0.36 1.33 0.22

Rotational constants (GHz): 1.285, 0.493, 0.425